Proton affinities (computed, isolated molecules, 298.15 K, machine-learned potential, ±0.5 kcal/mol)

NC1CCCC(C=O)C1:

{"ion_formed": "[NH3+]C1CCCC(C=O)C1", "atom": "N", "proton_affinity_kcal_per_mol": 230.7}

NC1CCCC(CO)C1:

{"ion_formed": "[NH3+]C1CCCC(CO)C1", "atom": "N", "proton_affinity_kcal_per_mol": 225.1}

NC1CCCC(Cl)C1:

{"ion_formed": "[NH3+]C1CCCC(Cl)C1", "atom": "N", "proton_affinity_kcal_per_mol": 224.0}

NC1CCCC(N)C1:

{"ion_formed": "NC1CCCC([NH3+])C1", "atom": "N", "proton_affinity_kcal_per_mol": 225.1}

NC1CCCC(O[N+](=O)[O-])C1:

{"ion_formed": "[NH3+]C1CCCC(O[N+](=O)[O-])C1", "atom": "N", "proton_affinity_kcal_per_mol": 222.3}

NC1CCCC(S)C1:

{"ion_formed": "[NH3+]C1CCCC(S)C1", "atom": "N", "proton_affinity_kcal_per_mol": 225.4}

NCC1CCCC(Br)C1:

{"ion_formed": "[NH3+]CC1CCCC(Br)C1", "atom": "N", "proton_affinity_kcal_per_mol": 223.9}

NCC1CCCC(C(=O)O)C1:

{"ion_formed": "[NH3+]CC1CCCC(C(=O)O)C1", "atom": "N", "proton_affinity_kcal_per_mol": 227.7}